Computed bond lengths and angles (gas phase, atoms numbered as in the SMILES, hydrogens last):

C#CN1CC[C@]2(Cl)[C@H](C1)NCN2C(F)(F)F

| bond | length (Å) |
| --- | --- |
| C1#C2 | 1.207 |
| C2-N3 | 1.352 |
| N3-C4 | 1.465 |
| C4-C5 | 1.518 |
| C5-C6 | 1.518 |
| C6-Cl7 | 1.841 |
| C6-C8 | 1.538 |
| C8-C9 | 1.525 |
| C8-N10 | 1.459 |
| N10-C11 | 1.454 |
| C11-N12 | 1.490 |
| N12-C13 | 1.398 |
| C13-F14 | 1.343 |
| C13-F15 | 1.330 |
| C13-F16 | 1.337 |
| C9-N3 | 1.461 |
| N12-C6 | 1.431 |

| angle | value (degrees) |
| --- | --- |
| C1-C2-N3 | 179.2 |
| C2-N3-C4 | 114.6 |
| C2-N3-C9 | 114.1 |
| C4-N3-C9 | 112.6 |
| N3-C4-C5 | 108.9 |
| C4-C5-C6 | 110.9 |
| C5-C6-Cl7 | 107.4 |
| C5-C6-C8 | 113.3 |
| C5-C6-N12 | 116.9 |
| Cl7-C6-C8 | 107.1 |
| Cl7-C6-N12 | 112.0 |
| C8-C6-N12 | 99.8 |
| C6-C8-C9 | 111.0 |
| C6-C8-N10 | 104.1 |

C#CN1CC[C@]2(Cl)[C@@H](C1)NCN2C(F)(F)F

| bond | length (Å) |
| --- | --- |
| C1#C2 | 1.208 |
| C2-N3 | 1.352 |
| N3-C4 | 1.470 |
| C4-C5 | 1.534 |
| C5-C6 | 1.515 |
| C6-Cl7 | 1.858 |
| C6-C8 | 1.534 |
| C8-C9 | 1.511 |
| C8-N10 | 1.453 |
| N10-C11 | 1.457 |
| C11-N12 | 1.501 |
| N12-C13 | 1.396 |
| C13-F14 | 1.330 |
| C13-F15 | 1.337 |
| C13-F16 | 1.345 |
| C9-N3 | 1.471 |
| N12-C6 | 1.422 |

| angle | value (degrees) |
| --- | --- |
| C1-C2-N3 | 179.4 |
| C2-N3-C4 | 114.4 |
| C2-N3-C9 | 114.2 |
| C4-N3-C9 | 113.9 |
| N3-C4-C5 | 113.4 |
| C4-C5-C6 | 108.9 |
| C5-C6-Cl7 | 107.4 |
| C5-C6-C8 | 110.8 |
| C5-C6-N12 | 120.0 |
| Cl7-C6-C8 | 108.4 |
| Cl7-C6-N12 | 110.6 |
| C8-C6-N12 | 99.0 |
| C6-C8-C9 | 112.4 |
| C6-C8-N10 | 104.1 |

C#CN1CC[C@]2(OCC)[C@H](CN[C@@]2(C)Cl)C1

| bond | length (Å) |
| --- | --- |
| C1#C2 | 1.207 |
| C2-N3 | 1.350 |
| N3-C4 | 1.468 |
| C4-C5 | 1.528 |
| C5-C6 | 1.520 |
| C6-O7 | 1.420 |
| O7-C8 | 1.426 |
| C8-C9 | 1.509 |
| C6-C10 | 1.534 |
| C10-C11 | 1.515 |
| C11-N12 | 1.469 |
| N12-C13 | 1.459 |
| C13-C14 | 1.518 |
| C13-Cl15 | 1.821 |
| C10-C16 | 1.508 |
| C16-N3 | 1.471 |
| C13-C6 | 1.563 |

| angle | value (degrees) |
| --- | --- |
| C1-C2-N3 | 179.3 |
| C2-N3-C4 | 113.7 |
| C2-N3-C16 | 114.2 |
| C4-N3-C16 | 114.3 |
| N3-C4-C5 | 111.2 |
| C4-C5-C6 | 109.7 |
| C5-C6-O7 | 112.5 |
| C5-C6-C10 | 108.9 |
| C5-C6-C13 | 118.8 |
| O7-C6-C10 | 104.8 |
| O7-C6-C13 | 110.6 |
| C10-C6-C13 | 99.5 |
| C6-O7-C8 | 118.9 |
| O7-C8-C9 | 107.0 |

C#CN1CC[C@]2(OCC)[C@@H](CN[C@]2(C)Cl)C1

| bond | length (Å) |
| --- | --- |
| C1#C2 | 1.207 |
| C2-N3 | 1.349 |
| N3-C4 | 1.465 |
| C4-C5 | 1.516 |
| C5-C6 | 1.528 |
| C6-O7 | 1.412 |
| O7-C8 | 1.424 |
| C8-C9 | 1.509 |
| C6-C10 | 1.535 |
| C10-C11 | 1.524 |
| C11-N12 | 1.472 |
| N12-C13 | 1.434 |
| C13-C14 | 1.519 |
| C13-Cl15 | 1.837 |
| C10-C16 | 1.517 |
| C16-N3 | 1.462 |
| C13-C6 | 1.556 |

| angle | value (degrees) |
| --- | --- |
| C1-C2-N3 | 179.1 |
| C2-N3-C4 | 114.8 |
| C2-N3-C16 | 114.3 |
| C4-N3-C16 | 112.2 |
| N3-C4-C5 | 109.2 |
| C4-C5-C6 | 111.5 |
| C5-C6-O7 | 113.4 |
| C5-C6-C10 | 110.0 |
| C5-C6-C13 | 112.0 |
| O7-C6-C10 | 106.0 |
| O7-C6-C13 | 114.0 |
| C10-C6-C13 | 100.4 |
| C6-O7-C8 | 117.5 |
| O7-C8-C9 | 107.0 |

C#CN1CC[C@]2(OCC)[C@@H](CN[C@@]2(C)Cl)C1

| bond | length (Å) |
| --- | --- |
| C1#C2 | 1.208 |
| C2-N3 | 1.349 |
| N3-C4 | 1.464 |
| C4-C5 | 1.517 |
| C5-C6 | 1.536 |
| C6-O7 | 1.407 |
| O7-C8 | 1.420 |
| C8-C9 | 1.510 |
| C6-C10 | 1.537 |
| C10-C11 | 1.530 |
| C11-N12 | 1.467 |
| N12-C13 | 1.410 |
| C13-C14 | 1.514 |
| C13-Cl15 | 1.877 |
| C10-C16 | 1.516 |
| C16-N3 | 1.463 |
| C13-C6 | 1.555 |

| angle | value (degrees) |
| --- | --- |
| C1-C2-N3 | 178.9 |
| C2-N3-C4 | 114.9 |
| C2-N3-C16 | 114.5 |
| C4-N3-C16 | 111.8 |
| N3-C4-C5 | 109.0 |
| C4-C5-C6 | 111.5 |
| C5-C6-O7 | 111.5 |
| C5-C6-C10 | 111.1 |
| C5-C6-C13 | 109.4 |
| O7-C6-C10 | 105.8 |
| O7-C6-C13 | 117.7 |
| C10-C6-C13 | 100.7 |
| C6-O7-C8 | 118.6 |
| O7-C8-C9 | 107.0 |

C#CN1CC[C@]2([N+](=O)[O-])CCN[C@H]2NC1

| bond | length (Å) |
| --- | --- |
| C1#C2 | 1.210 |
| C2-N3 | 1.342 |
| N3-C4 | 1.461 |
| C4-C5 | 1.530 |
| C5-C6 | 1.523 |
| C6-N7 | 1.524 |
| N7=O8 | 1.228 |
| N7-O9 | 1.216 |
| C6-C10 | 1.522 |
| C10-C11 | 1.545 |
| C11-N12 | 1.470 |
| N12-C13 | 1.449 |
| C13-N14 | 1.431 |
| N14-C15 | 1.446 |
| C15-N3 | 1.470 |
| C13-C6 | 1.554 |

| angle | value (degrees) |
| --- | --- |
| C1-C2-N3 | 178.8 |
| C2-N3-C4 | 116.4 |
| C2-N3-C15 | 117.2 |
| C4-N3-C15 | 118.1 |
| N3-C4-C5 | 113.0 |
| C4-C5-C6 | 116.1 |
| C5-C6-N7 | 108.2 |
| C5-C6-C10 | 116.2 |
| C5-C6-C13 | 115.8 |
| N7-C6-C10 | 108.4 |
| N7-C6-C13 | 107.6 |
| C10-C6-C13 | 100.0 |
| C6-N7-O8 | 116.8 |
| C6-N7-O9 | 119.2 |